Computed reaction energies (gas phase, 298.15 K, ±0.03 eV)

reaction                                                                                reaction enthalpy (eV)  Gibbs energy of reaction (eV)  log10 K
CC(=O)NCC(=N)OCP(C)C + water, O = acetic acid, CC(=O)O + CP(C)COC(=N)CN                 0.281                   0.208                          -3.5
CC(=O)NCC(=N)OCP(C)C + chlorine, ClCl = CC(=O)NCC(=N)OCP(C)CCl + hydrogen chloride, Cl  -1.108                  -1.079                         18.2
CC(=O)NCC(=N)OCP(C)C + hydrogen, [H][H] = CC(=O)NCC(N)OCP(C)C                           -0.639                  -0.259                         4.4
CC(=O)NCC(=N)OCP(C)C + methane, C = CCNC(C)=O + CP(C)COC=N                              0.327                   0.215                          -3.6